## Effects of one substituent (calculated, isolated molecules, 298.15 K, machine-learned potential, ±0.02 eV)

### Bond dissociation enthalpy

substituent,molecule,product,bond dissociation enthalpy (eV)
ethynyl,C#CCCC(C)C=C,C#C[CH]CC(C)C=C + [H],3.886
formyl,C=CC(C)CCC=O,C=CC(C)C[CH]C=O + [H],3.943
methoxycarbonyl,C=CC(C)CCC(=O)OC,C=CC(C)C[CH]C(=O)OC + [H],4.079
mercapto,C=CC(C)CCS,C=CC(C)C[CH]S + [H],4.083
acetamido,C=CC(C)CCNC(C)=O,C=CC(C)C[CH]NC(C)=O + [H],4.086
carboxy,C=CC(C)CCC(=O)O,C=CC(C)C[CH]C(=O)O + [H],4.091
carbamoyl,C=CC(C)CCC(N)=O,C=CC(C)C[CH]C(N)=O + [H],4.112
acetoxy,C=CC(C)CCOC(C)=O,C=CC(C)C[CH]OC(C)=O + [H],4.263
ethyl,C=CC(C)CCCC,C=CC(C)C[CH]CC + [H],4.283
bromo,C=CC(C)CCBr,C=CC(C)C[CH]Br + [H],4.297
benzyl,C=CC(C)CCCc1ccccc1,C=CC(C)C[CH]Cc1ccccc1 + [H],4.303
trifluoromethyl,C=CC(C)CCC(F)(F)F,C=CC(C)C[CH]C(F)(F)F + [H],4.420

substituent,molecule,product,bond dissociation enthalpy (eV)
4-cyanophenyl,COC(O)(CC=O)c1ccc(C#N)cc1,CO[C](O)c1ccc(C#N)cc1 + [CH2]C=O,3.131
dimethylphosphino,COC(O)(CC=O)P(C)C,CO[C](O)P(C)C + [CH2]C=O,3.281
difluoromethyl,COC(O)(CC=O)C(F)F,CO[C](O)C(F)F + [CH2]C=O,3.544
H,COC(O)CC=O,CO[CH]O + [CH2]C=O,3.598
chloro,COC(O)(Cl)CC=O,CO[C](O)Cl + [CH2]C=O,3.641
phenoxy,COC(O)(CC=O)Oc1ccccc1,CO[C](O)Oc1ccccc1 + [CH2]C=O,3.652
hydroxy,COC(O)(O)CC=O,CO[C](O)O + [CH2]C=O,3.676

### Proton affinity

substituent,molecule,product,proton affinity (eV)
nitro,O=C(CCc1ccccc1)OC[N+](=O)[O-],O=[N+]([O-])COC(=[OH+])CCc1ccccc1,8.495
methylsulfonyl,CS(=O)(=O)COC(=O)CCc1ccccc1,CS(=O)(=O)COC(=[OH+])CCc1ccccc1,8.720
bromo,O=C(CCc1ccccc1)OCBr,[OH+]=C(CCc1ccccc1)OCBr,8.728
hydroxy,O=C(CCc1ccccc1)OCO,OCOC(=[OH+])CCc1ccccc1,8.870
mercapto,O=C(CCc1ccccc1)OCS,[OH+]=C(CCc1ccccc1)OCS,8.904
ethynyl,C#CCOC(=O)CCc1ccccc1,C#CCOC(=[OH+])CCc1ccccc1,8.943
methoxycarbonyl,COC(=O)COC(=O)CCc1ccccc1,COC(=O)COC(=[OH+])CCc1ccccc1,8.955
H,COC(=O)CCc1ccccc1,COC(=[OH+])CCc1ccccc1,8.976
hydroxymethyl,O=C(CCc1ccccc1)OCCO,OCCOC(=[OH+])CCc1ccccc1,8.984
acetoxy,CC(=O)OCOC(=O)CCc1ccccc1,CC(=O)OCOC(=[OH+])CCc1ccccc1,9.040
acetyl,CC(=O)COC(=O)CCc1ccccc1,CC(=O)COC(=[OH+])CCc1ccccc1,9.072
tert-butyl,CC(C)(C)COC(=O)CCc1ccccc1,CC(C)(C)COC(=[OH+])CCc1ccccc1,9.103